Bond dissociation enthalpy by substituent (computed, gas phase, 298.15 K, machine-learned potential, ±0.5 kcal/mol)

substituent	molecule	product	bond dissociation enthalpy (kcal/mol)
formyl	CC(=O)CC(CO)CC=O	CC(=O)CC(C[O])CC=O + [H]	104.2
ethyl	CCCC(CO)CC(C)=O	CCCC(C[O])CC(C)=O + [H]	104.9
H	CC(=O)CC(C)CO	CC(=O)CC(C)C[O] + [H]	105.1
hydroxy	CC(=O)CC(CO)CO	CC(=O)CC(C[O])CO + [H]	106.8
aminomethyl	CC(=O)CC(CO)CCN	CC(=O)CC(C[O])CCN + [H]	106.8

substituent	molecule	product	bond dissociation enthalpy (kcal/mol)
hydroxy	C#CCOCO	C#C[CH2] + [O]CO	71.2
amino	C#CCOCN	C#C[CH2] + NC[O]	71.6
hydroxymethyl	C#CCOCCO	C#C[CH2] + [O]CCO	72.7
trifluoromethyl	C#CCOCC(F)(F)F	C#C[CH2] + [O]CC(F)(F)F	72.8
ethynyl	C#CCOCC#C	C#C[CH2] + C#CC[O]	73.6

substituent	molecule	product	bond dissociation enthalpy (kcal/mol)
methylthio	COP(=O)(OC)OCC(O)CSC	COP(=O)(OC)OC[CH]O + [CH2]SC	75.7
methoxy	COCC(O)COP(=O)(OC)OC	[CH2]OC + COP(=O)(OC)OC[CH]O	79.3
tert-butyl	COP(=O)(OC)OCC(O)CC(C)(C)C	COP(=O)(OC)OC[CH]O + [CH2]C(C)(C)C	81.8
H	COP(=O)(OC)OCC(C)O	COP(=O)(OC)OC[CH]O + [CH3]	83.6
trifluoromethyl	COP(=O)(OC)OCC(O)CC(F)(F)F	COP(=O)(OC)OC[CH]O + [CH2]C(F)(F)F	85.4